**Computed electron affinities of radicals (isolated molecules, 298.15 K, from a machine-learned potential, ±0.5 kcal/mol)**

radical                      anion                         electron affinity (kcal/mol)
C1C[N]1                      C1C[N-]1                      16.2
CCCOCC[NH]                   CCCOCC[NH-]                   20.0
CCC[C](C)C#N                 CCC[C-](C)C#N                 27.1
CN(C)[CH]C(=O)OCBr           CN(C)[CH-]C(=O)OCBr           37.6
COCNS(=O)(=O)[CH]C(C)C       COCNS(=O)(=O)[CH-]C(C)C       45.7
[O]Cc1c[nH]c2cc(C3CC3)ccc12  [O-]Cc1c[nH]c2cc(C3CC3)ccc12  46.5
C=CC(CC#N)[N]C=CCl           C=CC(CC#N)[N-]C=CCl           47.6
C=CC([CH]C#N)NC=CCl          C=CC([CH-]C#N)NC=CCl          48.2
[S]CC#CCS                    [S-]CC#CCS                    54.0
C#CCN=CCS([CH2])(=O)=O       C#CCN=CCS([CH2-])(=O)=O       57.0
C=NC(=O)[CH]c1ccc(Cl)cc1     C=NC(=O)[CH-]c1ccc(Cl)cc1     57.6
OCC1=C[N]c2cc(C3CC3)ccc21    OCc1c[n-]c2cc(C3CC3)ccc12     59.6
C#CCN=C[CH]S(C)(=O)=O        C#CCN=C[CH-]S(C)(=O)=O        67.0
COC[N]S(=O)(=O)CC(C)C        COC[N-]S(=O)(=O)CC(C)C        72.6
[C]#CCN=CCS(C)(=O)=O         [C-]#CCN=CCS(C)(=O)=O         84.0